**Deprotonation enthalpies, calculated (gas phase, 298.15 K, from a machine-learned potential, ±0.5 kcal/mol)**

CC(C)CSCC=O

| ion formed | atom | deprotonation enthalpy (kcal/mol) |
| --- | --- | --- |
| CC(C)CS[CH-]C=O | C | 351.3 |

CC(=O)OC1CCC(Cl)CC1

| ion formed | atom | deprotonation enthalpy (kcal/mol) |
| --- | --- | --- |
| [CH2-]C(=O)OC1CCC(Cl)CC1 | C | 367.4 |

Fc1nnn(C#CNCc2ccc3[nH]nnc3n2)n1

| ion formed | atom | deprotonation enthalpy (kcal/mol) |
| --- | --- | --- |
| Fc1nnn(C#CNCc2ccc3[n-]nnc3n2)n1 | N | 317.4 |
| Fc1nnn(C#C[N-]Cc2ccc3[nH]nnc3n2)n1 | N | 322.8 |

trifluoromethoxyacetylene, C#COC(F)(F)F

| ion formed | atom | deprotonation enthalpy (kcal/mol) |
| --- | --- | --- |
| [C-]#COC(F)(F)F | C | 366.4 |

O=S(=O)(O)OCCC(F)(F)F

| ion formed | atom | deprotonation enthalpy (kcal/mol) |
| --- | --- | --- |
| O=S(=O)([O-])OCCC(F)(F)F | O | 305.6 |